Geometry of N#CCNS(=O)(=O)CC(N)=O, C4H7N3O3S, computed (isolated molecules, Å, at the energy minimum)

18
N#CCNS(=O)(=O)CC(N)=O C4H7N3O3S
N 1.04 -0.45 2.82
O -1.53 -0.25 -1.85
N -1.56 0.09 0.59
S -0.98 -0.79 -0.66
C -0.06 -0.45 2.46
H -1.81 -1.47 1.94
H -2.07 0.15 2.60
H 1.15 -1.11 -1.52
H 2.06 2.26 -2.19
H -1.26 1.06 0.49
C 0.77 -0.46 -0.73
H 1.21 -0.75 0.22
H 2.24 0.58 -2.58
O 0.48 1.88 -0.31
O -1.15 -2.16 -0.30
C -1.44 -0.44 1.94
C 1.02 1.01 -0.98
N 1.89 1.29 -1.97

Rotational constants (GHz): 1.252, 0.922, 0.665